Bonds broken and formed (calculated, gas phase, 298.15 K, bond dissociation enthalpies in kJ/mol, ±1.9 kJ/mol):

CS(=O)C1CC1N + C → CC1CC1S(C)=O + N
Broken: C-N in CS(=O)C1CC1N 402, C-H in C 438
Formed: C-C in CC1CC1S(C)=O 415, N-H in N 449
ΔH = 840 - 864 = -24 kJ/mol